Electron affinities of radicals (calculated, isolated molecules, 298.15 K, ±0.5 kcal/mol)

radical: anion | electron affinity (kcal/mol)
CSCS[CH]C(C)=O: CSCS[CH-]C(C)=O | 48.2
[CH2]C(=O)CSCSC: [CH2-]C(=O)CSCSC | 51.3
NC[CH]C(=O)CC(O)C1CCC1: NC[CH-]C(=O)CC(O)C1CCC1 | 56.8
NCCC(=O)[CH]C(O)C1CCC1: NCCC(=O)[CH-]C(O)C1CCC1 | 54.7
NCCC(=O)CC([O])C1CCC1: NCCC(=O)CC([O-])C1CCC1 | 61.9
CN(C)C1[N]C(=O)C1C(N)=O: CN(C)C1[N-]C(=O)C1C(N)=O | 78.9
CN(C)C1NC(=O)[C]1C(N)=O: CN(C)C1NC(=O)[C-]1C(N)=O | 62.1
CN(C)C1NC(=O)C1C([NH])=O: CN(C)C1NC(=O)C1C([NH-])=O | 74.9